Computed electron affinities of radicals (isolated molecules, 298.15 K, machine-learned potential, ±0.6 kcal/mol):

radical,anion,electron affinity (kcal/mol)
[CH2]C(=O)Nc1ccc(OC(C)=O)s1,[CH2-]C(=O)Nc1ccc(OC(C)=O)s1,49.3
CC(=O)[N]c1ccc(OC(C)=O)s1,CC(=O)[N-]c1ccc(OC(C)=O)s1,58.5
[CH2]C(=O)Oc1ccc(NC(C)=O)s1,[CH2-]C(=O)Oc1ccc(NC(C)=O)s1,57.4